Heats of reaction, computed (isolated molecules, 298.15 K, machine-learned potential, ±0.8 kcal/mol):

| reaction | type | heat of reaction (kcal/mol) | ΔG (kcal/mol) |
| --- | --- | --- | --- |
| CC(=O)OCC(C)(C)OC(C)=O + water (O) ⇌ acetic acid (CC(=O)O) + CC(=O)OC(C)(C)CO | hydrolysis of the C(=O)-O bond | 1.8 | 0.1 |
| O=C(O)COC(=O)NCCc1ccccc1 ⇌ COC(=O)NCCc1ccccc1 + carbon dioxide (O=C=O) | loss of carbon dioxide | -7.5 | -19.1 |
| CC(=O)Nc1ccc2nc(C#N)[nH]c2c1 + chlorine (ClCl) ⇌ N#Cc1nc2ccc(NC(=O)CCl)cc2[nH]1 + hydrogen chloride (Cl) | chlorination of a saturated carbon | -26.8 | -25.4 |
| O=C1OC(C(F)(F)F)CC1Br + chlorine (ClCl) ⇌ O=C1OC(C(F)(F)F)C(Cl)C1Br + hydrogen chloride (Cl) | chlorination of a saturated carbon | -23.7 | -23.0 |
| CC(C)(C(=O)O)c1nnno1 + methane (C) ⇌ ethane (CC) + CC(C(=O)O)c1nnno1 | exchange of groups with methane | 5.4 | 4.1 |
| NCc1cccc(Br)c1 + chlorine (ClCl) ⇌ NCc1ccc(Cl)c(Br)c1 + hydrogen chloride (Cl) | chlorination of the aromatic ring | -27.3 | -26.7 |
| CP(C)c1ccc[nH]1 + chlorine (ClCl) ⇌ CP(C)c1cc(Cl)c[nH]1 + hydrogen chloride (Cl) | chlorination of the aromatic ring | -27.4 | -27.0 |
| NCC1CC(CO)CO1 + methane (C) ⇌ CC1COC(CN)C1 + methanol (CO) | exchange of groups with methane | 8.0 | 4.7 |
| CCc1cccc(C=CCOC(C)=O)c1 + hydrogen bromide (Br) ⇌ CCc1cccc(C(Br)CCOC(C)=O)c1 | addition of hydrogen bromide to the C=C bond | -16.8 | -4.4 |
| C=CCNS(=O)(=O)c1cccc(O)c1 + hydrogen bromide (Br) ⇌ O=S(=O)(NCCCBr)c1cccc(O)c1 | addition of hydrogen bromide to the C=C bond | -18.7 | -7.2 |
| CCc1cccc(OCC(C)(C)C)c1 + methane (C) ⇌ ethane (CC) + CCc1cccc(OCC(C)C)c1 | exchange of groups with methane | 5.4 | 4.0 |
| C=Cc1ccc2cccc(Cl)c2c1 + chlorine (ClCl) ⇌ C=Cc1ccc2c(Cl)ccc(Cl)c2c1 + hydrogen chloride (Cl) | chlorination of the aromatic ring | -28.7 | -28.1 |